# Effects of one substituent, computed (isolated molecules, 298.15 K, ±0.5 kcal/mol)

## Bond dissociation enthalpy

substituent: molecule, product, bond dissociation enthalpy (kcal/mol)
ethyl: CCCSCCN, CCC[S] + [CH2]CN, 73.9
H: CSCCN, C[S] + [CH2]CN, 73.9
isopropyl: CC(C)CSCCN, CC(C)C[S] + [CH2]CN, 74.2
dimethylamino: CN(C)CSCCN, CN(C)C[S] + [CH2]CN, 74.3
hydroxymethyl: NCCSCCO, [CH2]CN + OCC[S], 74.7
fluoro: NCCSCF, [CH2]CN + FC[S], 75.2
benzyl: NCCSCCc1ccccc1, [CH2]CN + [S]CCc1ccccc1, 75.3
formyl: NCCSCC=O, [CH2]CN + O=CC[S], 75.3
methylthio: CSCSCCN, CSC[S] + [CH2]CN, 75.5
mercapto: NCCSCS, [CH2]CN + [S]CS, 75.5
vinyl: C=CCSCCN, C=CC[S] + [CH2]CN, 76.2
nitro: NCCSC[N+](=O)[O-], [CH2]CN + O=[N+]([O-])C[S], 77.9

## Deprotonation enthalpy

substituent: molecule, product, deprotonation enthalpy (kcal/mol)
carboxymethyl: O=C(O)CCC(=O)CCC(=O)O, O=C(O)C[CH-]C(=O)CCC(=O)O, 326.0
hydroxy: O=C(O)CCC(=O)CO, O=C(O)C[CH-]C(=O)CO, 336.6
hydroxymethyl: O=C(O)CCC(=O)CCO, O=C(O)C[CH-]C(=O)CCO, 336.8
benzyl: O=C(O)CCC(=O)CCc1ccccc1, O=C(O)C[CH-]C(=O)CCc1ccccc1, 337.1
oxiranyl: O=C(O)CCC(=O)CC1CO1, O=C(O)C[CH-]C(=O)CC1CO1, 337.3
phenyl: O=C(O)CCC(=O)Cc1ccccc1, O=C(O)C[CH-]C(=O)Cc1ccccc1, 339.1
H: CC(=O)CCC(=O)O, CC(=O)[CH-]CC(=O)O, 342.1